Calculated positions (Å) and forces (eV/Å, ±0.009), a distorted molecule. Atoms in the order of the SMILES, hydrogens last

CC(C)CC(=N)OCCF

Energy above the relaxed shape: 7.412 eV

{"atoms": ["C", "C", "C", "C", "C", "N", "O", "C", "C", "F", "H", "H", "H", "H", "H", "H", "H", "H", "H", "H", "H", "H", "H", "H"],
 "positions": [[-2.114, 1.461, 1.554], [-0.969, 0.788, 1.026], [0.021, 1.884, 0.797], [-1.467, 0.179, -0.218], [-0.199, -0.562, -1.031], [0.253, -0.17, -2.313], [0.205, -1.539, -0.187], [1.506, -2.287, -0.877], [2.648, -1.546, -0.562], [2.73, -1.411, 0.944], [-2.996, 0.72, 1.661], [-2.092, 1.828, 2.504], [-2.527, 2.185, 0.928], [-0.642, -0.001, 1.61], [0.334, 2.217, 1.832], [-0.026, 2.609, 0.08], [0.994, 1.212, 0.495], [-2.087, -0.463, -0.349], [-1.672, 0.973, -1.285], [-0.149, 0.543, -2.649], [1.304, -2.455, -1.747], [1.336, -3.212, -0.171], [3.43, -2.323, -0.879], [2.621, -0.641, -0.849]],
 "forces": [[-5.021, -2.609, 1.068], [-1.285, 1.89, -2.327], [5.651, -4.861, 2.9], [10.379, 7.805, -6.831], [-1.296, 3.156, -2.354], [3.612, -10.19, 8.786], [2.45, 0.201, -4.1], [-3.78, -0.794, 13.101], [2.701, -6.484, 5.105], [0.076, -0.479, -2.701], [1.014, 0.78, -0.213], [0.811, 1.301, 2.631], [-0.254, 1.387, -1.229], [1.098, -1.174, 1.494], [-0.423, 0.346, -1.325], [-1.055, 1.822, -1.682], [-1.582, 1.934, 0.401], [-8.133, -7.52, -0.089], [0.022, -1.518, 3.711], [-4.447, 6.872, -2.551], [-2.195, -1.649, -9.864], [1.052, 1.452, -1.748], [-0.026, 2.02, 0.394], [0.63, 6.314, -2.576]]}